Tautomeric equilibria, calculated (gas phase, 298.15 K, machine-learned potential, ±0.4 kcal/mol)

| tautomer A | tautomer B | ΔH (A to B) (kcal/mol) | ΔG (A to B) (kcal/mol) | B at equilibrium (%) |
| --- | --- | --- | --- | --- |
| NC1=CC(F)CCC1O | NC1CC(F)CCC1=O | -7.8 | -8.3 | >99 |
| NC1=C(O)CCC(F)C1 | NC1CC(F)CCC1=O | -5.6 | -5.9 | >99 |
| NC1CC(F)CC=C1O | NC1CC(F)CCC1=O | -8.7 | -9.4 | >99 |
| N=C1CC(F)CCC1O | NC1CC(F)CCC1=O | -4.3 | -5.1 | >99 |
| NC1CC(O)CC=C1O | NC1CC(O)CCC1=O | -8.5 | -9.5 | >99 |
| NC1=CC(O)CCC1O | NC1CC(O)CCC1=O | -8.8 | -8.9 | >99 |
| NC1=C(O)CCC(O)C1 | NC1CC(O)CCC1=O | -5.9 | -6.1 | >99 |
| N=C1CC(O)CCC1O | NC1CC(O)CCC1=O | -3.9 | -4.6 | >99 |
| NC1CC=C(O)C(Br)C1 | NC1CCC(=O)C(Br)C1 | -7.9 | -7.8 | >99 |
| NC1CCC(O)=C(Br)C1 | NC1CCC(=O)C(Br)C1 | -5.9 | -6.0 | >99 |
| NC1CCC(O)=C(C(F)(F)F)C1 | NC1CCC(=O)C(C(F)(F)F)C1 | -7.3 | -7.1 | >99 |
| NC1CC=C(O)C(C(F)(F)F)C1 | NC1CCC(=O)C(C(F)(F)F)C1 | -9.8 | -9.7 | >99 |